Conformers (computed, isolated molecules, atoms numbered as in the SMILES, hydrogens last, from a machine-learned potential, ±0.004 eV)

C=C(C)CC(=O)OC(=O)CC1CC1:

conformer,shape,ΔE (eV)
1,C1-C2-C4-C5 -117°; C2-C4-C5-O6 -130°; C4-C5-O7-C8 47°; C5-O7-C8-O9 18°; O7-C8-C10-C11 -174°,0.000
2,C1-C2-C4-C5 -109°; C2-C4-C5-O6 -87°; C4-C5-O7-C8 -173°; C5-O7-C8-O9 -114°; O7-C8-C10-C11 -162°,0.045
3,C1-C2-C4-C5 -105°; C2-C4-C5-O6 -90°; C4-C5-O7-C8 -164°; C5-O7-C8-O9 -142°; O7-C8-C10-C11 150°,0.060
4,C1-C2-C4-C5 -115°; C2-C4-C5-O6 5°; C4-C5-O7-C8 -170°; C5-O7-C8-O9 -144°; O7-C8-C10-C11 149°,0.065
5,C1-C2-C4-C5 109°; C2-C4-C5-O6 -89°; C4-C5-O7-C8 -173°; C5-O7-C8-O9 -113°; O7-C8-C10-C11 -162°,0.067

Fc1ccc(C(=S)CCc2ccccc2)cc1:

conformer,shape,ΔE (eV)
1,C4-C5-C6-S7 -158°; C5-C6-C8-C9 63°; C6-C8-C9-C10 56°; C8-C9-C10-C11 75°,0.000
2,C4-C5-C6-S7 -26°; C5-C6-C8-C9 -62°; C6-C8-C9-C10 -54°; C8-C9-C10-C11 -72°,0.001
3,C4-C5-C6-S7 -149°; C5-C6-C8-C9 97°; C6-C8-C9-C10 -55°; C8-C9-C10-C11 107°,0.002
4,C4-C5-C6-S7 -6°; C5-C6-C8-C9 -77°; C6-C8-C9-C10 179°; C8-C9-C10-C11 78°,0.004

C#CCN(C)/C=C/OC(F)(F)F:

conformer,shape,ΔE (eV)
1,C2-C3-N4-C5 -64°; C3-N4-C6-C7 -144°; C6-C7-O8-C9 119°; C7-O8-C9-F10 177°,0.000
2,C2-C3-N4-C5 69°; C3-N4-C6-C7 -6°; C6-C7-O8-C9 -125°; C7-O8-C9-F10 -177°,0.011
3,C2-C3-N4-C5 -67°; C3-N4-C6-C7 3°; C6-C7-O8-C9 -175°; C7-O8-C9-F10 61°,0.045
4,C2-C3-N4-C5 -64°; C3-N4-C6-C7 -141°; C6-C7-O8-C9 -13°; C7-O8-C9-F10 -55°,0.101
5,C2-C3-N4-C5 67°; C3-N4-C6-C7 -3°; C6-C7-O8-C9 4°; C7-O8-C9-F10 60°,0.120